Electron affinities of radicals, calculated (gas phase, 298.15 K, ±0.4 kcal/mol)

radical,anion,electron affinity (kcal/mol)
[O]S(=O)(=O)CCCl,O=S(=O)([O-])CCCl,112.4